Isomers (computed, gas phase, 298.15 K)

C6H6N2O (±0.8 kJ/mol)

isomer: relative enthalpy (kJ/mol)
C#CCC/C(C#N)=N/O: 0
C#CCC/C(C#N)=N\O: 2

C12H13ClO (±1 kJ/mol)

C=C[C@H](Cl)O/C=C\Cc1ccccc1: 0
C=C[C@H](Cl)O/C=C/Cc1ccccc1: 2

C11H17N3O2S2 (±1.2 kJ/mol)

O=S(=O)(Nc1ccn[nH]1)[C@H]1C[C@@H]2CCSC[C@H]2C1: 0
O=S(=O)(Nc1ccn[nH]1)[C@H]1C[C@H]2CCSC[C@@H]2C1: 1
O=S(=O)(Nc1ccn[nH]1)[C@H]1C[C@@H]2CCSC[C@@H]2C1: 7
O=S(=O)(Nc1ccn[nH]1)[C@@H]1C[C@@H]2CCSC[C@@H]2C1: 7

C13H15NO2 (±3 kJ/mol)

CC(=O)NCC(=O)/C=C/c1ccc(C)cc1: 0
CC(=O)N/C=C\[C@H](C=O)Cc1ccccc1: 34
CC(=O)CCC(=O)/C=C/c1ccc(N)cc1: 34
CC(=O)N[C@H](C=O)/C=C\Cc1ccccc1: 51
C=C(C)COC(=O)/C=C/c1ccc(N)cc1: 67
C=CCCOC(=O)/C=C/c1ccc(N)cc1: 78
COc1ccc(/C=C/C=C/NC(C)=O)cc1: 88
C=CCC(OC)(OC)c1ccc(C#N)cc1: 164
C=CC(Cc1ccc(C#N)cc1)(OC)OC: 167
C/C(=C\c1ccc([N+](=O)[O-])cc1)C1CCC1: 380
O=[N+]([O-])c1ccc(/C=C/CC2CCC2)cc1: 386
CC(C)C=C=CCc1ccc([N+](=O)[O-])cc1: 407

C8H12OS (±0.8 kJ/mol)

C=C(/C=C/CC(C)=O)SC: 0
C=C(/C=C\CC(C)=O)SC: 9

C12H16ClNOS2 (±1.1 kJ/mol)

OC[C@H]1C[C@@H]2CCS[C@]2(Sc2ccc(Cl)[nH]2)C1: 0
OC[C@H]1C[C@H]2CCS[C@@]2(Sc2ccc(Cl)[nH]2)C1: 2
OC[C@H]1C[C@@H]2CCS[C@@]2(Sc2ccc(Cl)[nH]2)C1: 35
OC[C@H]1C[C@H]2CCS[C@]2(Sc2ccc(Cl)[nH]2)C1: 39